Calculated geometry of COC/N=C/C=C\c1ccc(N)cc1, C11H14N2O (gas phase, Å, at the energy minimum)

28
COC/N=C/C=C\c1ccc(N)cc1
C 0.9539 1.5209 3.2441
H 0.8594 -1.1670 -0.0866
C 0.1398 -1.1621 -0.8930
C -1.7348 -1.6032 0.7369
N 0.0213 0.4396 3.1544
C -1.3328 -1.0218 1.8834
H -2.5554 -2.3092 0.8055
H 0.0184 0.5160 1.0889
O 1.3976 1.9976 1.9946
C 2.2856 3.0798 2.1522
H 1.1043 -0.9469 -4.7229
N 0.1325 -0.7415 -4.5629
H -2.3597 -1.2909 -3.8238
C -0.3511 0.0466 1.9966
H -3.1392 -1.6549 -1.5240
H 1.6387 -0.7931 -2.3767
C 0.5865 -0.9664 -2.1908
H -1.7969 -1.3194 2.8147
H 2.5951 3.3927 1.1597
H 3.1686 2.7869 2.7283
H -0.4496 -1.1334 -5.2837
H 0.4701 2.3324 3.8016
H 1.8110 1.1751 3.8343
H 1.7999 3.9190 2.6588
C -0.3056 -1.0001 -3.2643
C -2.0909 -1.4542 -1.7044
C -1.2127 -1.3903 -0.6172
C -1.6544 -1.2523 -3.0037

Rotational constants (GHz): 1.095, 0.324, 0.260